Geometry (calculated, isolated molecules, Å, at the energy minimum):

37
C12H16BrF3N2O3
H -0.9268 -1.3182 0.5635
H -1.4027 -2.4468 -1.6029
H 2.0139 1.6915 -1.3819
F -2.2151 1.3271 -3.1552
H 2.7832 -0.4932 0.9589
O -0.7933 2.3195 2.7097
C -0.4513 -1.9650 -1.3886
H 1.9218 2.2111 2.9817
H 2.4009 -0.8251 -0.7018
C 1.4659 1.3834 2.4428
C 1.1619 -1.8838 0.7064
F -3.2768 -0.4741 -2.6773
H 1.0303 -1.8684 1.7902
H 1.7478 -2.7728 0.4703
H -0.9124 -0.8436 -3.1029
H 0.5395 0.8646 -3.1871
F -3.4164 1.2316 -1.3664
H 0.0909 0.4149 0.5496
H 0.3148 2.0593 -1.1423
C -0.2405 -2.0419 0.1186
H 1.5416 -0.3847 -2.5073
C 1.1099 0.6352 0.2224
N -0.5810 0.1869 3.2259
Br 0.8319 -3.0868 -2.3498
N -1.9236 0.5531 3.4031
C -2.5935 0.5434 -2.1374
C 0.0318 1.2493 2.8265
O 1.6264 1.6647 1.0733
O -1.5621 0.1331 -1.3952
H 1.9588 0.4537 2.7375
C 1.0410 1.2471 -1.1614
H -0.6090 -3.0203 0.4294
C -0.5337 -0.6081 -2.1085
C -1.9822 1.7968 3.0847
H -2.8419 2.4407 3.0846
C 1.9484 -0.6464 0.2736
C 0.7016 0.2720 -2.2865

Structure: FC(F)(F)O[C@H]1CC[C@H](OCc2nnco2)CCC[C@@H]1Br

37
C12H16BrF3N2O3
C -1.6052 -0.6423 1.7764
H -2.7820 -2.4423 1.5245
H 0.5287 2.3705 -1.8552
H -1.2940 1.4736 1.8925
H -2.2100 -0.5700 2.6802
C -1.6131 0.7494 1.1431
H -0.7350 -3.3553 0.9204
C 0.1902 2.9672 -0.9987
H -2.6392 1.0066 0.8651
H 0.7619 -0.6619 -1.9256
F 2.8940 -3.9058 -0.6389
H -0.6259 -1.6184 -2.4187
O 0.9847 -2.9251 -0.8412
O -0.9000 2.3950 -0.3465
H -0.1273 3.9364 -1.3827
C 2.1335 -2.9389 -0.1643
C 3.2832 3.7855 0.4922
N 1.4720 2.8564 1.1649
C -1.1472 -2.6419 0.2103
H -2.8763 -1.3539 0.1742
O 2.4610 3.7670 -0.5861
H -0.6009 -0.8983 2.1239
C -2.1878 -1.7697 0.9070
H 0.4944 -1.3396 0.3862
C 1.3520 3.1730 -0.0763
H 4.2600 4.2165 0.3762
C 0.0329 -1.9189 -0.4148
H 0.3057 0.8129 0.1824
Br -2.0462 -3.7685 -1.1096
H -1.0440 0.8512 -2.1915
N 2.7633 3.2674 1.5439
C -0.7425 0.9931 -0.0799
H -2.1667 -0.1079 -1.2788
F 1.9565 -3.1480 1.1498
F 2.8081 -1.7834 -0.2690
C -1.1193 0.1863 -1.3300
C -0.2197 -1.0176 -1.6053

Structure: FC(F)(F)O[C@H]1CC[C@@H](OCc2nnco2)CCC[C@H]1Br

37
C12H16BrF3N2O3
N -4.8322 2.1641 -0.2500
C -3.8565 0.4578 0.6314
H -0.9703 -1.6740 -0.6362
C -0.8865 0.0912 0.5394
H -3.5983 -1.3874 1.6469
C 2.2238 -0.7334 -1.0289
C 0.9538 1.8874 0.5341
C -0.1927 -1.0391 -0.2110
H 0.5409 0.4480 -1.6268
H -2.9953 -1.3355 -0.0203
H 0.5266 2.0576 -0.4537
H 1.0083 2.8744 0.9935
H 2.9147 1.9153 -0.3844
H 2.9221 1.6879 1.3437
H 0.5387 0.4323 2.1095
H -0.6826 1.6615 1.9164
Br 4.5705 -0.3916 0.5231
F 2.2197 -2.7084 -3.0361
F 3.2231 -4.0283 -1.6583
C 0.7401 -0.5843 -1.3439
H 0.3404 -1.6656 0.5060
F 4.1921 -2.2338 -2.3530
C 3.0284 -2.7586 -1.9637
O -4.3258 1.1960 1.6697
H -5.3840 2.9931 1.6249
O -1.8158 -0.4755 1.4718
H 2.2020 -0.6557 1.1064
H 2.8280 -0.3227 -1.8391
C -4.9138 2.2315 1.0308
N -4.1249 0.9822 -0.5157
O 2.5074 -2.1474 -0.8956
C -0.0012 1.0173 1.3608
H 0.5548 -1.1782 -2.2358
C 2.6485 -0.1019 0.2847
C -3.0742 -0.7776 0.9145
C 2.4057 1.3952 0.4298
H -1.4356 0.7065 -0.1849

Structure: FC(F)(F)O[C@H]1CC[C@@H](OCc2nnco2)CCC[C@@H]1Br